Electron affinities of radicals, computed (isolated molecules, 298.15 K, ±2 kJ/mol)

| radical | anion | electron affinity (kJ/mol) |
| --- | --- | --- |
| [CH2]C(=O)Oc1nccc(C(=O)OC)n1 | [CH2-]C(=O)Oc1nccc(C(=O)OC)n1 | 231.1 |